Tautomers (calculated, gas phase, 298.15 K, machine-learned potential, ±2 kJ/mol)

tautomer A: tautomer B; ΔH (A to B) (kJ/mol); ΔG (A to B) (kJ/mol)
- CC#CNC(=S)NC(N)=O: CC#CN=C(S)N=C(N)O; 46.7; 47.3
- CC#CNC(=S)NC(N)=O: CC#CN=C(S)NC(=N)O; 80.1; 81.0
- CC#CNC(=S)NC(N)=O: CC#CNC(S)=NC(N)=O; 32.1; 30.3
- N#CCCC(=O)NCOc1ccccc1: N#CCCC(O)=NCOc1ccccc1; 52.5; 55.7
- N#CCCC(=O)NCOc1ccccc1: N#CCC=C(O)NCOc1ccccc1; 103.3; 104.7
- CC(NC(=O)c1ccccc1)C(C)(C)C: CC(N=C(O)c1ccccc1)C(C)(C)C; 55.7; 55.7
- O=C(C[N+](=O)[O-])CC(F)(F)F: O=[N+]([O-])CC(O)=CC(F)(F)F; 31.3; 31.8
- O=C(C[N+](=O)[O-])CC(F)(F)F: [O-][N+](O)=C=C(O)CC(F)(F)F; 183.4; 181.0
- O=C(C[N+](=O)[O-])CC(F)(F)F: O=C(C=[N+]([O-])O)CC(F)(F)F; 11.9; 15.8
- O=C(C[N+](=O)[O-])CC(F)(F)F: O=[N+]([O-])C=C(O)CC(F)(F)F; -4.5; -1.1
- N#Cc1cc2cccc([N+](=O)[O-])c2[nH]1: N#CC1=CC2=CC=CC([N+](=O)[O-])C2=N1; 178.7; 174.4
- O=C(NC(S)S)c1ccccc1: OC(=NC(S)S)c1ccccc1; 50.5; 52.7